## Calculated proton affinities (isolated molecules, 298.15 K, ±0.019 eV)

### dimethylaminocyclopropane (CN(C)C1CC1)

ion formed: atom | proton affinity (eV)
C[NH+](C)C1CC1: N | 9.843

### CN(C)C1CC1Br

C[NH+](C)C1CC1Br: N | 9.767